Conformers of Cl[C@@H]1CC[C@@]2(Cl)CCCC[C@H]12, computed (isolated molecules, atoms numbered as in the SMILES, hydrogens last, machine-learned potential, ±0.004 eV)

conformer: shape | relative energy (eV)
1: C4 on C5 equatorial; Cl6 on C5 axial; C2 on C11 equatorial | 0.000
2: differs in other angles | 0.256